## Reaction enthalpies from bond strengths (computed, isolated molecules, 298.15 K, bond dissociation enthalpies in kJ/mol, from a machine-learned potential, ±1.9 kJ/mol)

COCCC(C)=O + hydrogen chloride (Cl) -> COCCl + acetone (CC(C)=O)
Broken: C-C in COCCC(C)=O 339.5, Cl-H in hydrogen chloride (Cl) 431.1
Formed: C-Cl in COCCl 349.0, C-H in acetone (CC(C)=O) 403.2
ΔH = 770.6 - 752.2 = 18.4 kJ/mol